## Bond strengths, computed (gas phase, 298.15 K, ±1.9 kJ/mol)

### C1NC2CCOC2N1

bond: radicals formed; bond dissociation enthalpy (kJ/mol)
C-H: [CH]1COC2NCNC12 + [H] (hydrogen atom); 415.9
N-H: C1[N]C2OCCC2N1 + [H] (hydrogen atom); 408.0
C-H: C1N[C]2OCCC2N1 + [H] (hydrogen atom); 407.3
C-H: C1N[C]2CCOC2N1 + [H] (hydrogen atom); 404.8
C-H: [CH]1CC2NCNC2O1 + [H] (hydrogen atom); 391.7
N-H: C1[N]C2CCOC2N1 + [H] (hydrogen atom); 385.4
C-H: [CH]1NC2CCOC2N1 + [H] (hydrogen atom); 375.6

### C1NC2CCSC2CO1

N-H: C1[N]C2CCSC2CO1 + [H] (hydrogen atom); 410.5
C-H: [CH]1CSC2COCNC12 + [H] (hydrogen atom); 410.3
C-H: [CH]1NC2CCSC2CO1 + [H] (hydrogen atom); 398.8
C-H: C1N[C]2CCSC2CO1 + [H] (hydrogen atom); 398.0
C-H: [CH]1OCNC2CCSC12 + [H] (hydrogen atom); 392.2
C-H: C1NC2CCS[C]2CO1 + [H] (hydrogen atom); 384.9
C-H: [CH]1CC2NCOCC2S1 + [H] (hydrogen atom); 379.0

### C1NC2CCSC2N1

C-H: [CH]1CSC2NCNC12 + [H] (hydrogen atom); 418.8
C-H: C1N[C]2CCSC2N1 + [H] (hydrogen atom); 397.4
N-H: C1[N]C2SCCC2N1 + [H] (hydrogen atom); 394.8
C-H: [CH]1CC2NCNC2S1 + [H] (hydrogen atom); 389.9
C-H: C1N[C]2SCCC2N1 + [H] (hydrogen atom); 389.6
N-H: C1[N]C2CCSC2N1 + [H] (hydrogen atom); 387.9
C-H: [CH]1NC2CCSC2N1 + [H] (hydrogen atom); 381.5